**Reaction enthalpies from bond strengths, computed (isolated molecules, 298.15 K, bond dissociation enthalpies in kJ/mol, ±2 kJ/mol)**

ON=Cc1ccsc1 + S → Sc1ccsc1 + C=NO; broken C-C in ON=Cc1ccsc1 482, S-H in S 380; formed C-S in Sc1ccsc1 374, C-H in C=NO 440; ΔH 862 - 814 = 48 kJ/mol